**Geometry and vibrations (computed, isolated molecules, Å, at the energy minimum)**

c1coc(NC[C@H]2CCC[C@H]3OCNC[C@@H]23)n1, C12H19N3O2

Frequencies (harmonic, cm-1): 32, 59, 68, 105, 163, 168, 201, 237, 270, 317, 318, 348, 373, 392, 413, 435, 486, 499, 575, 605, 634, 662, 671, 701, 740, 760, 784, 808, 824, 826, 863, 866, 878, 908, 922, 930, 951, 968, 981, 1011, 1016, 1038, 1064, 1076, 1092, 1096, 1122, 1130, 1144, 1154, 1162, 1184, 1196, 1209, 1249, 1267, 1273, 1290, 1294, 1317, 1330, 1349, 1362, 1369, 1373, 1383, 1388, 1394, 1398, 1406, 1409, 1422, 1424, 1477, 1488, 1491, 1501, 1507, 1509, 1532, 1570, 1592, 1666, 2964, 2994, 3006, 3017, 3018, 3028, 3030, 3034, 3056, 3074, 3087, 3089, 3109, 3109, 3138, 3271, 3314, 3478, 3554
Zero-point energy: 198.5 kcal/mol
Entropy at 298.15 K (vibrations below 60 cm^-1 counted as 60): 489.7 J/(mol K)
Rotational constants (GHz): 0.839, 0.350, 0.330

36
C12H19N3O2
C 3.8326 -0.3482 -2.2112
C 4.1977 0.3379 -1.1144
O 3.0490 0.8438 -0.5351
C 2.0586 0.4145 -1.3484
N 0.8042 0.8146 -1.0154
C -0.3241 0.1376 -1.6376
C -1.0973 -0.8445 -0.7516
C -0.2216 -2.0076 -0.2620
C 0.5944 -1.6932 0.9905
C -0.3073 -1.2068 2.1170
C -1.1585 -0.0213 1.7115
O -0.3251 1.1364 1.6136
C -1.1327 2.2954 1.3779
N -1.8755 2.2474 0.1574
C -2.6877 1.0356 0.0646
C -1.9303 -0.2547 0.4090
N 2.4454 -0.3015 -2.3590
H 4.4562 -0.8761 -2.9093
H 5.1240 0.5627 -0.6240
H 0.6877 1.0428 -0.0344
H -1.0129 0.8799 -2.0479
H 0.0740 -0.4149 -2.4869
H -1.8356 -1.2677 -1.4424
H -0.8766 -2.8540 -0.0325
H 0.4376 -2.3257 -1.0719
H 1.3611 -0.9475 0.7839
H 1.1214 -2.5931 1.3107
H 0.2746 -0.9350 2.9981
H -0.9870 -2.0126 2.4090
H -1.8952 0.1781 2.5028
H -1.8335 2.3927 2.2134
H -0.4512 3.1408 1.3668
H -1.2477 2.3317 -0.6295
H -3.1241 0.9812 -0.9327
H -3.5153 1.1495 0.7699
H -2.6792 -1.0181 0.6502

c1coc(NC[C@H]2CCC[C@@H]3OCNC[C@@H]23)n1, C12H19N3O2

Frequencies (harmonic, cm-1): 22, 44, 58, 85, 131, 160, 196, 232, 245, 289, 313, 335, 366, 371, 378, 413, 434, 482, 489, 525, 587, 606, 619, 697, 704, 735, 761, 800, 813, 841, 867, 879, 886, 904, 923, 946, 958, 987, 993, 1021, 1042, 1067, 1080, 1082, 1091, 1105, 1111, 1124, 1133, 1148, 1178, 1180, 1193, 1231, 1243, 1258, 1263, 1283, 1294, 1316, 1330, 1334, 1354, 1360, 1367, 1371, 1380, 1385, 1403, 1411, 1414, 1416, 1429, 1484, 1490, 1492, 1499, 1503, 1507, 1510, 1536, 1589, 1668, 2935, 2995, 3002, 3024, 3030, 3037, 3039, 3049, 3061, 3079, 3084, 3092, 3097, 3116, 3132, 3274, 3314, 3517, 3649
Zero-point energy: 197.7 kcal/mol
Entropy at 298.15 K (vibrations below 60 cm^-1 counted as 60): 504.2 J/(mol K)
Rotational constants (GHz): 0.954, 0.252, 0.212

36
C12H19N3O2
C -3.8781 -1.4176 -2.2911
C -4.3792 -0.3691 -2.9665
O -3.6432 0.7481 -2.6151
C -2.7381 0.2710 -1.7350
N -1.8388 1.1619 -1.2423
C -1.0082 0.7460 -0.1183
C 0.2302 -0.0179 -0.5967
C 1.1558 0.8758 -1.4265
C 1.8889 1.9103 -0.5739
C 2.6612 1.2492 0.5636
C 1.7480 0.3810 1.4019
O 2.5359 -0.2544 2.3990
C 1.7395 -1.0958 3.2233
N 1.0654 -2.1499 2.5207
C 0.2357 -1.6001 1.4497
C 1.0304 -0.6603 0.5443
N -2.8137 -0.9990 -1.4889
H -4.1972 -2.4434 -2.3134
H -5.1758 -0.2197 -3.6679
H -2.1374 2.1198 -1.2778
H -1.6024 0.1201 0.5477
H -0.7289 1.6466 0.4260
H -0.1447 -0.8247 -1.2315
H 1.8955 0.2415 -1.9223
H 0.5812 1.3667 -2.2131
H 1.1768 2.6296 -0.1598
H 2.5715 2.4861 -1.1995
H 3.4486 0.6097 0.1565
H 3.1431 1.9919 1.2002
H 0.9977 1.0120 1.9062
H 2.4158 -1.5138 3.9631
H 0.9782 -0.4854 3.7228
H 1.7548 -2.7806 2.1299
H -0.2069 -2.4139 0.8756
H -0.5852 -1.0641 1.9315
H 1.8236 -1.2580 0.0774

c1coc(NCC2CCCCC2)n1, C10H16N2O

Frequencies (harmonic, cm-1): 33, 46, 60, 126, 180, 229, 250, 280, 329, 342, 420, 428, 444, 485, 552, 575, 607, 702, 729, 759, 797, 805, 858, 867, 871, 911, 923, 936, 945, 982, 992, 1054, 1075, 1082, 1090, 1106, 1128, 1134, 1142, 1174, 1191, 1214, 1249, 1273, 1295, 1297, 1310, 1329, 1347, 1372, 1376, 1387, 1390, 1390, 1408, 1414, 1481, 1486, 1491, 1493, 1497, 1510, 1544, 1589, 1666, 2996, 3000, 3016, 3023, 3024, 3026, 3050, 3058, 3067, 3075, 3076, 3081, 3110, 3272, 3314, 3633
Zero-point energy: 160.5 kcal/mol
Entropy at 298.15 K (vibrations below 60 cm^-1 counted as 60): 449.8 J/(mol K)
Rotational constants (GHz): 1.818, 0.382, 0.375

29
C10H16N2O
C -1.4169 0.9457 -3.7923
C -1.2998 -0.2746 -4.3439
O -1.3747 -1.2055 -3.3239
C -1.5363 -0.4529 -2.2141
N -1.7054 -1.1256 -1.0452
C -1.5901 -0.3779 0.1969
C -0.1754 0.0665 0.5520
C 0.7535 -1.1205 0.7912
C 2.1538 -0.6670 1.1916
C 2.1069 0.2330 2.4213
C 1.1858 1.4255 2.1887
C -0.2111 0.9683 1.7826
N -1.5621 0.8282 -2.4086
H -1.4030 1.9042 -4.2780
H -1.1671 -0.6571 -5.3364
H -1.3422 -2.0629 -1.0538
H -2.2359 0.4944 0.1055
H -1.9898 -1.0081 0.9935
H 0.2097 0.6511 -0.2901
H 0.3329 -1.7395 1.5928
H 0.8091 -1.7469 -0.1024
H 2.6017 -0.1158 0.3596
H 2.7909 -1.5328 1.3780
H 3.1104 0.5729 2.6810
H 1.7364 -0.3448 3.2738
H 1.6021 2.0511 1.3939
H 1.1329 2.0449 3.0852
H -0.8522 1.8303 1.5869
H -0.6641 0.4160 2.6142

c1coc(O[C@H]2[C@H]3CC[C@@H]4CCCCN[C@H]4[C@@H]32)c1, C15H21NO2

Frequencies (harmonic, cm-1): 33, 48, 52, 80, 103, 163, 182, 203, 227, 277, 283, 307, 340, 367, 396, 408, 436, 461, 504, 511, 533, 580, 600, 609, 666, 709, 724, 762, 779, 782, 812, 824, 843, 862, 866, 893, 896, 912, 950, 959, 977, 991, 1008, 1021, 1027, 1029, 1060, 1068, 1090, 1100, 1113, 1120, 1129, 1141, 1162, 1170, 1183, 1209, 1219, 1229, 1240, 1262, 1265, 1266, 1283, 1292, 1304, 1306, 1315, 1328, 1348, 1362, 1370, 1378, 1379, 1396, 1403, 1410, 1426, 1442, 1481, 1488, 1491, 1499, 1508, 1517, 1526, 1527, 1569, 1640, 2951, 2998, 3001, 3008, 3016, 3017, 3031, 3046, 3052, 3059, 3068, 3069, 3071, 3081, 3094, 3110, 3140, 3260, 3274, 3302, 3531
Zero-point energy: 214.7 kcal/mol
Entropy at 298.15 K (vibrations below 60 cm^-1 counted as 60): 518.3 J/(mol K)
Rotational constants (GHz): 0.779, 0.244, 0.196

39
C15H21NO2
C -3.6522 -2.7615 -1.8791
C -4.4791 -3.1072 -0.8686
O -4.3630 -2.2143 0.1683
C -3.4474 -1.3109 -0.2194
O -3.2157 -0.3626 0.6987
C -2.3228 0.6170 0.2436
C -1.3953 1.2926 1.2033
C -0.7649 1.0711 2.5491
C 0.7292 1.3319 2.2248
C 1.3750 0.6649 0.9602
C 2.6504 1.4670 0.6754
C 3.6812 0.8396 -0.2529
C 3.1544 0.3980 -1.6134
C 2.2119 -0.7939 -1.5225
N 0.8169 -0.4145 -1.3288
C 0.4540 0.5740 -0.3138
C -0.8739 0.2336 0.2793
C -2.9593 -1.5718 -1.4599
H -3.5398 -3.2825 -2.8130
H -5.1819 -3.9036 -0.7173
H -2.7353 1.2390 -0.5428
H -1.1872 2.2910 0.8267
H -1.0933 1.7615 3.3275
H -0.9383 0.0543 2.8998
H 1.3558 1.0696 3.0798
H 0.8327 2.4147 2.0996
H 1.6379 -0.3667 1.2237
H 3.1422 1.6903 1.6258
H 2.3376 2.4330 0.2633
H 4.1263 -0.0306 0.2385
H 4.4905 1.5592 -0.3948
H 4.0054 0.1149 -2.2347
H 2.6516 1.2221 -2.1263
H 2.2488 -1.3629 -2.4522
H 2.5848 -1.4590 -0.7306
H 0.2678 -1.2486 -1.1721
H 0.4229 1.5674 -0.7742
H -0.8104 -0.7088 0.8234
H -2.2175 -1.0070 -1.9943